Conformers of CO[C@@H]1C[C@@H](SCS(N)(=O)=O)C[C@@H]1Br (computed, gas phase, atoms numbered as in the SMILES, hydrogens last, ±0.1 kcal/mol):

conformer  shape                                                                                       ΔE (kcal/mol)
1          C1-O2-C3-C4 -177°; C4-C5-S6-C7 172°; C5-S6-C7-S8 76°; S6-C7-S8-N9 61°; C7-S8-N9-H24 129°    0.00
2          C1-O2-C3-C4 -81°; C4-C5-S6-C7 -52°; C5-S6-C7-S8 -72°; S6-C7-S8-N9 -55°; C7-S8-N9-H24 -73°   0.40
3          C1-O2-C3-C4 -83°; C4-C5-S6-C7 -173°; C5-S6-C7-S8 83°; S6-C7-S8-N9 61°; C7-S8-N9-H24 129°    0.41
4          C1-O2-C3-C4 -176°; C4-C5-S6-C7 -69°; C5-S6-C7-S8 -82°; S6-C7-S8-N9 178°; C7-S8-N9-H24 118°  0.95
5          C1-O2-C3-C4 -69°; C4-C5-S6-C7 -69°; C5-S6-C7-S8 -80°; S6-C7-S8-N9 -56°; C7-S8-N9-H24 -72°   0.99